Calculated enthalpies of isomers of C9H13NO2 (gas phase, 298.15 K, from a machine-learned potential, ±0.2 kcal/mol)

| isomer | ΔH relative to the lowest isomer listed (kcal/mol) |
| --- | --- |
| CO/C=C/C=C/C=C/NC(C)=O | 0.0 |
| CO/C=C/C=C/C=C\NC(C)=O | 0.4 |
| CO/C=C/C=C\C=C/NC(C)=O | 1.1 |
| CO/C=C/C=C\C=C\NC(C)=O | 1.1 |